Calculated positions (Å), relaxed positions (Å), forces (kcal/mol/Å, ±0.2) and work on the way back, half of force times distance (kcal/mol), distorted molecules. Atoms in the order of the SMILES, hydrogens last

## OCC/N=C/C=C/[C@@H]1CO1

atom x y z x0 y0 z0 Fx Fy Fz work
O1 1.056 -3.096 2.858 1.048 -3.140 2.801 34.0 62.8 -114.3 1.7
C2 -0.347 -2.680 2.683 -0.294 -2.708 2.727 50.1 -40.4 129.4 4.7
C3 -0.341 -1.193 2.525 -0.372 -1.199 2.570 -154.3 -34.0 185.1 6.7
N4 0.163 -0.951 1.404 0.341 -0.828 1.362 151.4 40.6 -150.9 19.1
C5 -0.212 -0.052 0.637 -0.236 -0.029 0.557 -122.7 37.7 -22.1 2.8
C6 0.354 0.361 -0.560 0.392 0.379 -0.690 126.1 47.1 -155.2 12.9
C7 0.024 1.430 -1.522 -0.196 1.233 -1.537 -136.8 -80.4 139.5 21.9
C8 0.512 1.781 -2.805 0.412 1.668 -2.801 -253.7 103.7 72.5 7.0
C9 0.203 2.913 -3.557 0.126 2.993 -3.358 -281.4 -33.5 228.7 32.2
O10 -0.709 1.887 -3.924 -0.495 1.833 -3.900 70.4 -11.9 3.7 7.9
H11 1.583 -2.513 1.867 1.510 -2.691 2.087 -52.4 -57.6 99.7 18.0
H12 -0.763 -3.195 1.901 -0.813 -3.186 1.890 -27.8 -24.6 -45.4 0.8
H13 -0.742 -3.135 3.734 -0.781 -3.015 3.651 4.3 35.5 -57.9 4.4
H14 -1.461 -0.799 2.525 -1.417 -0.867 2.558 34.1 -10.8 16.0 1.4
H15 0.196 -0.816 3.444 0.138 -0.737 3.417 -8.0 0.9 -26.4 0.6
H16 -1.351 0.327 0.706 -1.230 0.381 0.767 48.1 -3.4 14.4 3.3
H17 1.401 -0.136 -0.896 1.366 -0.043 -0.906 -51.4 19.2 29.9 1.6
H18 -1.204 1.587 -1.233 -1.177 1.639 -1.312 77.2 19.2 -27.8 2.6
H19 1.229 1.333 -3.006 1.351 1.195 -3.068 264.6 -178.0 -98.3 31.5
H20 0.839 3.377 -3.987 0.862 3.463 -3.998 169.7 127.9 -152.3 8.3
H21 -0.543 3.604 -2.672 -0.536 3.659 -2.819 58.1 -20.1 -68.4 4.7

Sum of the work: 194.3 kcal/mol. Energy above the relaxed shape: 198.8 kcal/mol

## C[Si](C)(C)[C@@H]1C[C@@H]1[Si](C)(C)C

atom x y z x0 y0 z0 Fx Fy Fz work
C1 -1.688 -1.739 -1.294 -1.666 -1.738 -1.310 22.1 13.0 -20.4 0.4
Si2 0.142 -1.366 -1.385 0.164 -1.368 -1.413 -1.4 2.3 -21.1 0.3
C3 0.431 0.172 -2.437 0.463 0.164 -2.445 28.0 -24.6 -29.1 0.7
C4 1.015 -2.787 -2.257 0.994 -2.816 -2.259 -32.7 -19.4 1.8 0.6
C5 0.906 -1.230 0.282 0.943 -1.253 0.279 43.5 -27.0 5.4 1.1
C6 0.187 -1.443 1.593 0.167 -1.462 1.559 -70.7 5.8 -31.4 1.2
C7 0.834 -0.128 1.314 0.861 -0.144 1.330 23.9 -6.1 15.6 0.5
Si8 -0.025 1.493 1.293 -0.021 1.494 1.297 -19.5 1.1 17.2 0.0
C9 -0.202 2.000 3.126 -0.207 2.021 3.082 38.0 16.2 -42.1 1.0
C10 -1.771 1.389 0.549 -1.729 1.419 0.539 36.8 43.4 -44.6 1.6
C11 1.002 2.754 0.430 1.020 2.760 0.397 12.1 13.6 -44.1 0.9
H12 -2.206 -0.962 -0.778 -2.232 -0.970 -0.785 -12.4 8.7 8.3 0.1
H13 -2.094 -1.854 -2.293 -2.083 -1.829 -2.316 -2.7 3.5 -5.7 0.1
H14 -1.807 -2.666 -0.816 -1.831 -2.687 -0.797 -7.9 -27.8 20.2 0.6
H15 1.522 0.373 -2.518 1.531 0.380 -2.512 -11.0 -4.7 3.5 -0.1
H16 0.013 1.060 -2.052 -0.029 1.046 -2.038 -16.5 22.3 7.9 0.2
H17 0.107 0.016 -3.501 0.091 0.015 -3.461 0.4 3.1 22.7 0.4
H18 0.890 -3.731 -1.685 0.865 -3.731 -1.680 -0.1 10.8 -5.3 0.0
H19 2.062 -2.635 -2.352 2.065 -2.644 -2.377 22.4 6.4 -4.3 0.1
H20 0.580 -2.976 -3.261 0.574 -2.986 -3.252 6.7 4.4 11.5 0.0
H21 1.919 -1.771 0.306 1.913 -1.742 0.295 -31.7 21.1 -4.1 0.4
H22 -0.956 -1.502 1.486 -0.913 -1.481 1.484 40.9 3.0 8.3 0.9
H23 0.583 -2.135 2.276 0.576 -2.133 2.302 11.9 -12.3 19.2 0.2
H24 1.777 -0.083 1.878 1.788 -0.058 1.893 -5.6 7.3 -5.6 0.0
H25 0.790 2.080 3.602 0.763 2.079 3.579 -12.0 -4.7 -0.6 0.2
H26 -0.844 1.336 3.600 -0.822 1.311 3.636 -21.5 -30.1 26.7 0.6
H27 -0.660 2.966 3.137 -0.678 3.003 3.157 -6.4 17.5 3.6 0.4
H28 -2.212 2.405 0.709 -2.225 2.379 0.701 2.7 -18.8 -3.5 0.2
H29 -1.695 1.232 -0.597 -1.717 1.234 -0.534 -9.5 1.2 45.0 1.5
H30 -2.339 0.665 1.057 -2.346 0.652 1.010 -20.7 -22.1 6.9 0.1
H31 0.532 3.754 0.367 0.533 3.737 0.398 3.3 -10.9 5.1 0.2
H32 1.236 2.480 -0.649 1.198 2.474 -0.640 -9.4 3.1 27.8 0.3
H33 1.985 2.876 0.886 1.990 2.873 0.882 -0.9 0.5 5.2 0.0

Sum of the work: 14.8 kcal/mol. Energy above the relaxed shape: 14.9 kcal/mol

## C=C[C@@H](OC/C=C\[C@@H]1CO1)C(=O)O

atom x y z x0 y0 z0 Fx Fy Fz work
C1 2.669 -0.699 1.313 2.692 -0.704 1.336 129.2 -17.3 -7.2 1.4
C2 1.615 -0.195 1.752 1.520 -0.258 1.777 -166.6 17.1 51.2 8.0
C3 0.221 -0.639 1.233 0.199 -0.624 1.167 -2.0 49.4 -48.8 2.0
O4 0.292 -1.583 0.204 0.342 -1.611 0.159 24.1 -36.9 -8.4 1.3
C5 -0.250 -1.271 -1.077 -0.245 -1.238 -1.095 -5.7 49.4 5.5 0.8
C6 0.490 -0.147 -1.772 0.537 -0.139 -1.746 6.2 -57.4 42.6 0.5
C7 0.092 1.040 -2.082 0.089 1.073 -2.080 -36.3 35.6 -6.4 0.6
C8 -1.232 1.624 -1.888 -1.270 1.624 -1.860 -49.8 10.1 -3.6 0.9
C9 -1.522 2.435 -0.699 -1.558 2.501 -0.721 -15.6 70.8 3.7 2.6
O10 -2.079 1.181 -0.785 -2.027 1.150 -0.745 12.3 -36.4 7.5 1.0
C11 -0.767 -1.065 2.283 -0.743 -1.125 2.266 40.9 -80.9 -43.3 3.3
O12 -1.077 -0.446 3.207 -1.068 -0.435 3.192 -26.5 66.4 70.9 -0.3
O13 -1.148 -2.354 2.166 -1.161 -2.385 2.111 -5.9 -10.7 -24.0 0.9
H14 2.745 -1.322 0.484 2.754 -1.375 0.492 -5.7 -23.6 -28.7 0.5
H15 3.616 -0.480 1.802 3.611 -0.410 1.823 -2.3 1.8 -3.4 0.0
H16 1.423 0.370 2.658 1.453 0.399 2.635 19.1 6.6 -1.1 0.4
H17 -0.287 0.219 0.753 -0.280 0.268 0.757 6.8 6.6 11.9 0.2
H18 -1.256 -0.908 -0.920 -1.290 -0.966 -0.958 -14.0 -15.1 -7.4 0.8
H19 -0.115 -2.126 -1.707 -0.187 -2.138 -1.705 -9.6 -17.5 1.3 0.5
H20 1.504 -0.391 -1.813 1.573 -0.376 -1.957 39.1 -2.5 -13.8 2.3
H21 0.741 1.751 -2.499 0.768 1.752 -2.586 25.6 14.7 -14.3 1.0
H22 -1.908 1.819 -2.754 -1.865 1.776 -2.755 24.1 -1.6 10.3 0.5
H23 -0.767 2.750 0.045 -0.773 2.694 0.000 -3.2 -24.7 -7.1 0.9
H24 -2.297 3.242 -0.750 -2.332 3.251 -0.806 17.0 -13.9 -6.9 -0.2
H25 -0.838 -2.691 1.291 -0.738 -2.705 1.299 -1.3 10.1 19.5 -0.1

Sum of the work: 29.9 kcal/mol. Energy above the relaxed shape: 29.7 kcal/mol